## Computed reaction thermochemistry (gas phase, 298.15 K, from a machine-learned potential, ±3 kJ/mol)

reaction                                                                                                                   type                                                reaction enthalpy (kJ/mol)
C=CCC(=O)C=C(O)c1ccc(F)cc1 + hydrogen ([H][H]) -> C=CCC(O)C=C(O)c1ccc(F)cc1                                                hydrogenation of the C=O bond                       -21.8
C=CCC(=O)C=C(O)c1ccc(F)cc1 + bromine (BrBr) -> C=CCC(=O)C(Br)C(O)(Br)c1ccc(F)cc1                                           addition of bromine to the C=C bond                 -53.9
C=CCC(=O)C=C(O)c1ccc(F)cc1 + nitric acid (O[N+](=O)[O-]) -> C=CCC(=O)C=C(O)c1ccc(F)cc1[N+](=O)[O-] + water (O)             nitration of the aromatic ring with nitric acid     -94.0
C=CCC(=O)C=C(O)c1ccc(F)cc1 + chlorine (ClCl) -> C=CCC(=O)C=C(O)c1ccc(F)c(Cl)c1 + hydrogen chloride (Cl)                    chlorination of the aromatic ring                   -109.4
NC(=O)CC(=O)CC(=O)OO + methylamine (CN) -> CN=C(CC(N)=O)CC(=O)OO + water (O)                                               imine formation with methylamine                    -11.6
NC(=O)CC(=O)CC(=O)OO + dimethyl sulfide (CSC) -> NC(=O)CC(=O)CC(=O)O + dimethyl sulfoxide (CS(C)=O)                        oxidation of dimethyl sulfide by the hydroperoxide  -202.8
NC(=O)CC(=O)CC(=O)OO + methane (C) -> CCC(N)=O + O=CCC(=O)OO                                                               exchange of groups with methane                     41.9
NC(=O)CC(=O)CC(=O)OO + hydrogen ([H][H]) -> NC(=O)CC(O)CC(=O)OO                                                            hydrogenation of the C=O bond                       -84.8
COCC(Nc1ccc([N+](=O)[O-])cc1)C(=O)O + chlorine (ClCl) -> COCC(Nc1ccc([N+](=O)[O-])c(Cl)c1)C(=O)O + hydrogen chloride (Cl)  chlorination of the aromatic ring                   -92.8
COCC(Nc1ccc([N+](=O)[O-])cc1)C(=O)O + methanol (CO) -> COCC(Nc1ccc([N+](=O)[O-])cc1)C(=O)OC + water (O)                    esterification with methanol                        -23.3
COCC(Nc1ccc([N+](=O)[O-])cc1)C(=O)O + chlorine (ClCl) -> COCC(Nc1ccc([N+](=O)[O-])cc1Cl)C(=O)O + hydrogen chloride (Cl)    chlorination of the aromatic ring                   -115.9
COCC(Nc1ccc([N+](=O)[O-])cc1)C(=O)O + methane (C) -> acetic acid (CC(=O)O) + COCCNc1ccc([N+](=O)[O-])cc1                   exchange of groups with methane                     7.1
CCCNC(=O)C(N)C1CC1 + methane (C) -> CC(N)C1CC1 + CCCNC=O                                                                   exchange of groups with methane                     41.7
CCCNC(=O)C(N)C1CC1 + methane (C) -> ethane (CC) + CCNC(=O)C(N)C1CC1                                                        exchange of groups with methane                     12.6
CCCNC(=O)C(N)C1CC1 + hydrogen ([H][H]) -> CCCNC(=O)C(N)C(C)C                                                               opening of the three-membered ring with hydrogen    -155.9
CCCNC(=O)C(N)C1CC1 + chlorine (ClCl) -> NC(C(=O)NCCCCl)C1CC1 + hydrogen chloride (Cl)                                      chlorination of a saturated carbon                  -115.7